Calculated vibrations (gas phase, harmonic):

C=C[C@H](C[C@@H](C=C)P(C)C)C1CCC1, C13H23P:

Frequencies (harmonic, cm-1): 25, 46, 57, 70, 74, 84, 92, 134, 163, 180, 192, 208, 232, 244, 265, 271, 297, 318, 349, 393, 432, 478, 497, 626, 632, 690, 697, 727, 778, 789, 826, 829, 842, 876, 903, 912, 922, 929, 935, 938, 960, 965, 971, 995, 1020, 1023, 1030, 1054, 1097, 1104, 1131, 1136, 1186, 1202, 1214, 1230, 1255, 1257, 1262, 1271, 1288, 1295, 1305, 1313, 1319, 1326, 1328, 1353, 1372, 1392, 1457, 1462, 1466, 1468, 1475, 1481, 1483, 1488, 1490, 1516, 1683, 1690, 3016, 3016, 3020, 3022, 3023, 3031, 3047, 3055, 3065, 3066, 3109, 3111, 3111, 3117, 3118, 3129, 3130, 3130, 3134, 3141, 3142, 3231, 3232
Zero-point energy: 205.8 kcal/mol
Entropy at 298.15 K (vibrations below 60 cm^-1 counted as 60): 564.1 J/(mol K)
Rotational constants (GHz): 0.950, 0.311, 0.286

C=C[C@@H](C[C@@H](C=C)C1CCC1)P(C)C, C13H23P:

Frequencies (harmonic, cm-1): 16, 30, 60, 74, 79, 92, 99, 138, 171, 180, 196, 212, 235, 252, 258, 284, 295, 349, 387, 396, 448, 464, 551, 590, 635, 683, 700, 728, 734, 786, 810, 822, 853, 888, 907, 909, 923, 937, 938, 957, 962, 968, 975, 998, 1004, 1023, 1034, 1049, 1073, 1117, 1127, 1157, 1171, 1203, 1212, 1234, 1257, 1261, 1267, 1274, 1286, 1292, 1308, 1312, 1324, 1326, 1334, 1356, 1384, 1394, 1454, 1463, 1466, 1469, 1481, 1481, 1483, 1489, 1499, 1516, 1677, 1689, 3012, 3019, 3022, 3026, 3030, 3034, 3044, 3055, 3061, 3067, 3108, 3116, 3117, 3118, 3120, 3121, 3121, 3131, 3140, 3146, 3156, 3231, 3237
Zero-point energy: 206.1 kcal/mol
Entropy at 298.15 K (vibrations below 60 cm^-1 counted as 60): 558.3 J/(mol K)
Rotational constants (GHz): 0.856, 0.344, 0.324